Heats of reaction, computed (gas phase, 298.15 K, ±0.7 kcal/mol)

reaction: type; ΔH (kcal/mol); Gibbs energy of reaction (kcal/mol)
- C=CC(C)CC(C)(C)C + 1,3-butadiene, C=CC=C ⇌ CC(CC(C)(C)C)C1CC=CCC1: Diels-Alder reaction with 1,3-butadiene; -37.9; -22.7
- C=CC(C)CC(C)(C)C + hydrogen chloride, Cl ⇌ CC(CCCl)CC(C)(C)C: addition of hydrogen chloride to the C=C bond; -14.7; -3.7